Deprotonation enthalpies, calculated (isolated molecules, 298.15 K, ±2 kJ/mol)

C#Cc1cc(C(=O)O)ccc1CO:

ion formed: atom | deprotonation enthalpy (kJ/mol)
C#Cc1cc(C(=O)[O-])ccc1CO: O | 1401
[C-]#Cc1cc(C(=O)O)ccc1CO: C | 1496
C#Cc1cc(C(=O)O)ccc1C[O-]: O | 1513

C#Cc1cc(C(=O)O)ccc1Cc1ccccc1:

C#Cc1cc(C(=O)[O-])ccc1Cc1ccccc1: O | 1409
[C-]#Cc1cc(C(=O)O)ccc1Cc1ccccc1: C | 1514

C#Cc1cc(N(C)C)ccc1F:

[C-]#Cc1cc(N(C)C)ccc1F: C | 1547